# Bonds broken and formed (calculated, isolated molecules, 298.15 K, bond dissociation enthalpies in kJ/mol, machine-learned potential, ±2 kJ/mol)

OC(F)c1cnc(Cl)c(C(F)(F)F)c1 + chlorine (ClCl) -> FC(F)(F)c1cc(Cl)cnc1Cl + OC(F)Cl; broken C-C in OC(F)c1cnc(Cl)c(C(F)(F)F)c1 434.4, Cl-Cl in chlorine (ClCl) 242.0; formed C-Cl in FC(F)(F)c1cc(Cl)cnc1Cl 404.0, C-Cl in OC(F)Cl 358.1; ΔH 676.4 - 762.1 = -85.7 kJ/mol

OC(Nc1nn[nH]n1)C(F)F + hydrogen sulfide (S) -> Sc1nn[nH]n1 + NC(O)C(F)F; broken C-N in OC(Nc1nn[nH]n1)C(F)F 476.4, S-H in hydrogen sulfide (S) 380.5; formed C-S in Sc1nn[nH]n1 401.2, N-H in NC(O)C(F)F 434.7; ΔH 856.9 - 835.9 = 21.0 kJ/mol